Calculated geometry and vibrations of CC(C)[C@@H]1CC[C@H]2C[C@@H](N(C)c3cccc4c3CC4)[C@@H]21, C19H27N (gas phase, Å, at the energy minimum)

Frequencies (harmonic, cm-1): 25, 30, 45, 79, 111, 121, 134, 154, 197, 209, 210, 221, 237, 250, 262, 290, 303, 337, 344, 368, 380, 414, 447, 482, 483, 507, 543, 556, 566, 598, 650, 694, 711, 716, 758, 768, 798, 824, 849, 859, 868, 873, 894, 915, 929, 932, 956, 962, 970, 973, 979, 1006, 1042, 1042, 1047, 1051, 1072, 1091, 1098, 1100, 1132, 1137, 1146, 1153, 1164, 1187, 1191, 1195, 1202, 1208, 1211, 1222, 1229, 1229, 1236, 1261, 1272, 1289, 1296, 1299, 1305, 1316, 1326, 1346, 1353, 1367, 1390, 1405, 1410, 1413, 1424, 1447, 1462, 1468, 1476, 1486, 1490, 1494, 1495, 1497, 1502, 1509, 1511, 1518, 1524, 1532, 1624, 1652, 2984, 2988, 2997, 3009, 3026, 3027, 3031, 3041, 3047, 3054, 3063, 3066, 3089, 3091, 3092, 3096, 3099, 3110, 3118, 3119, 3129, 3132, 3142, 3157, 3177, 3204, 3215
Zero-point energy: 1104.4 kJ/mol
Entropy at 298.15 K (vibrations below 60 cm^-1 counted as 60): 577.2 J/(mol K)
Rotational constants (GHz): 0.549, 0.237, 0.206

47
C19H27N
C 0.612 -1.938 0.713
C -0.759 -1.818 1.372
C -0.987 -3.028 2.273
C -0.860 -0.504 2.148
C -2.238 -0.306 2.899
C -2.914 1.007 2.388
C -2.306 1.063 1.004
C -1.832 2.132 -0.005
C -0.566 1.228 -0.173
N 0.691 1.802 -0.579
C 1.286 2.762 0.321
C 1.541 1.063 -1.393
C 2.937 1.262 -1.392
C 3.799 0.566 -2.244
C 3.345 -0.387 -3.155
C 1.975 -0.587 -3.143
C 1.105 0.095 -2.307
C -0.122 -0.610 -2.867
C 0.867 -1.376 -3.813
C -0.849 0.763 1.291
H 1.387 -2.000 1.481
H 0.845 -1.086 0.078
H 0.678 -2.840 0.104
H -1.529 -1.816 0.591
H -1.972 -3.028 2.736
H -0.883 -3.953 1.707
H -0.241 -3.043 3.072
H -0.041 -0.495 2.873
H -2.113 -0.306 3.981
H -2.896 -1.141 2.657
H -2.601 1.868 2.982
H -4.000 0.937 2.429
H -2.712 0.230 0.419
H -2.432 2.321 -0.892
H -1.584 3.074 0.484
H -0.818 0.431 -0.865
H 1.895 2.292 1.103
H 1.913 3.458 -0.234
H 0.498 3.336 0.801
H 3.377 1.972 -0.709
H 4.857 0.782 -2.179
H 4.022 -0.914 -3.810
H -0.840 0.032 -3.379
H -0.657 -1.258 -2.171
H 0.727 -1.174 -4.874
H 0.897 -2.453 -3.653
H -0.505 1.587 1.927